Electron affinities of radicals (computed, gas phase, 298.15 K, ±2 kJ/mol)

radical,anion,electron affinity (kJ/mol)
N[C](N)C(=O)OCCc1ccccc1,N[C-](N)C(=O)OCCc1ccccc1,82
CCC1CC[C]1C(=O)OC,CCC1CC[C-]1C(=O)OC,144
CO[CH]C(=O)OOC,CO[CH-]C(=O)OOC,160
[NH]C(N)C(=O)OCCc1ccccc1,[NH-]C(N)C(=O)OCCc1ccccc1,163
[CH2]C(=O)NCOC(C)=N,[CH2-]C(=O)NCOC(C)=N,169
[CH2]C(=O)c1c[nH]c2cc(C(C)C)ccc12,[CH2-]C(=O)c1c[nH]c2cc(C(C)C)ccc12,178
CS(=O)(=O)CCO[O],CS(=O)(=O)CCO[O-],212
Cc1cccc(C=CC[S])c1,Cc1cccc(C=CC[S-])c1,222
CS(=O)(=O)[CH]COO,CS(=O)(=O)[CH-]COO,247
[CH2]S(=O)(=O)CCOO,[CH2-]S(=O)(=O)CCOO,259
CC(=O)C1=C[N]c2cc(C(C)C)ccc21,CC(=O)c1c[n-]c2cc(C(C)C)ccc12,291
CC(=N)OC[N]C(C)=O,CC(=N)OC[N-]C(C)=O,298
CC(Br)CC([NH])=O,CC(Br)CC([NH-])=O,312
N#Cc1ccc(C([O])C=CC(=O)[SiH3])cc1,N#Cc1ccc(C([O-])C=CC(=O)[SiH3])cc1,326